Calculated positions (Å) and forces (eV/Å, ±0.009), a distorted molecule. Atoms in the order of the SMILES, hydrogens last

## C=C[C@@H](Br)N/C=C\COC

Energy above the relaxed shape: 1.120 eV

C1: at (0.156, -2.510, -1.928); force (-1.730, -3.267, 1.781)
C2: at (-0.796, -2.580, -0.981); force (-0.449, -0.938, -0.658)
C3: at (-1.370, -1.392, -0.306); force (0.597, 0.846, -0.326)
Br4: at (-1.377, -1.942, 1.670); force (0.011, 0.325, -0.066)
N5: at (-0.633, -0.146, -0.582); force (-8.035, -3.060, -0.737)
C6: at (-1.261, 0.978, -0.118); force (0.806, 1.160, -0.294)
C7: at (-0.590, 2.111, 0.028); force (1.112, 1.048, 1.256)
C8: at (0.943, 2.251, -0.034); force (-1.584, -1.504, -0.779)
O9: at (1.651, 1.047, 0.309); force (-0.276, 0.674, 0.505)
C10: at (1.584, 0.800, 1.721); force (3.874, 2.148, -0.611)
H11: at (0.479, -3.476, -2.300); force (0.207, 0.402, -0.390)
H12: at (0.613, -1.641, -2.160); force (1.413, 2.503, -0.964)
H13: at (-1.285, -3.572, -0.751); force (0.681, 1.339, -0.150)
H14: at (-2.456, -1.309, -0.485); force (0.654, 0.319, 0.044)
H15: at (0.249, -0.240, -0.386); force (6.209, -0.259, 1.257)
H16: at (-2.314, 0.973, 0.043); force (-0.572, -0.346, -0.121)
H17: at (-1.124, 2.996, 0.334); force (-0.150, 0.082, 0.036)
H18: at (1.286, 3.125, 0.457); force (0.344, 0.593, 1.256)
H19: at (1.142, 2.474, -1.053); force (0.656, -0.265, -1.146)
H20: at (2.220, -0.024, 1.973); force (0.007, -0.807, -0.313)
H21: at (0.639, 0.686, 2.065); force (-2.969, -0.450, 0.943)
H22: at (2.098, 1.651, 2.266); force (-0.810, -0.540, -0.522)